**Geometry of COc1ccc(/C=C\C=C/S(C)(=O)=O)cc1, C12H14O3S, calculated (gas phase, Å, at the energy minimum)**

Rotational constants (GHz): 1.653, 0.156, 0.149

30
COc1ccc(/C=C\C=C/S(C)(=O)=O)cc1 C12H14O3S
H 6.41 0.34 -1.07
O -4.73 0.24 1.46
H 5.63 0.54 0.51
C -4.64 -0.33 -1.06
H -0.04 0.06 -1.32
H 5.72 -1.07 -0.24
C 1.90 -0.96 1.25
H -2.61 -0.70 1.54
S -4.60 0.91 0.20
C -1.72 -0.31 1.06
C 0.84 -0.11 -0.72
H -0.93 1.52 0.22
C 0.72 -0.67 0.56
H 1.83 -1.41 2.23
H -4.50 0.15 -2.03
H -3.00 2.58 -0.40
C 3.25 -0.08 -0.53
H -5.63 -0.78 -1.00
C -2.99 1.60 0.05
C 3.15 -0.66 0.73
C 2.08 0.18 -1.26
H -0.58 -1.89 1.78
C -1.85 0.98 0.41
C -0.57 -1.00 1.17
O 4.41 0.26 -1.14
H 4.04 -0.88 1.31
C 5.61 -0.01 -0.43
H 2.18 0.60 -2.25
O -5.52 1.94 -0.16
H -3.87 -1.06 -0.86